# Bonds broken and formed, calculated (isolated molecules, 298.15 K, bond dissociation enthalpies in kcal/mol, machine-learned potential, ±0.5 kcal/mol)

C=CC=CCC(N)=O + Cl → NC(=O)Cl + C=CC=CC: ΔH 3.1 kcal/mol
  broken: C-C in C=CC=CCC(N)=O 66.6, Cl-H in Cl 103.0
  formed: C-Cl in NC(=O)Cl 84.4, C-H in C=CC=CC 82.1

C=CC=CCCC + F → CF + C=CC=CCC: ΔH 14.1 kcal/mol
  broken: C-C in C=CC=CCCC 89.7, F-H in F 136.3
  formed: C-F in CF 110.3, C-H in C=CC=CCC 101.6